Computed reaction thermochemistry (gas phase, 298.15 K, from a machine-learned potential, ±5 kJ/mol):

reaction: type | reaction enthalpy (kJ/mol)
- COC(O)(c1cc(C(C)(C)C)nnn1)C1CC(O)CCO1 → CC(C)(C)c1cc(C(=O)C2CC(O)CCO2)nnn1 + methanol (CO): reverse of the addition of methanol to the carbonyl group | 52.5
- CC(C)(C)c1cc(CCc2ccc(NN)cc2Cl)ncc1C=O + hydrogen chloride (Cl) → CC(C)(C)c1cc(CCc2ccc(NN)cc2)ncc1C=O + chlorine (ClCl): reverse of the chlorination of the aromatic ring | 125.8